**Calculated isomers (gas phase, 298.15 K)**

C5H7NO6S (±2 kJ/mol)

| isomer | enthalpy above the lowest of these (kJ/mol) |
| --- | --- |
| CS(=O)(=O)COC(=O)/C=C/[N+](=O)[O-] | 95 |
| CS(=O)(=O)[C@H]1C[C@H]([N+](=O)[O-])OC1=O | 0 |
| CS(=O)(=O)/C=C/C(=O)OC[N+](=O)[O-] | 84 |
| CS(=O)(=O)CC(=O)/C=C(\O)[N+](=O)[O-] | 73 |
| CS(=O)(=O)[C@H]1C[C@H]([N+](=O)[O-])C(=O)O1 | 17 |
| CS(=O)(=O)CC(=O)C(=O)C[N+](=O)[O-] | 82 |
| C[S@](=O)CC(=O)OC(=O)C[N+](=O)[O-] | 50 |

C9H12N2O2 (±2 kJ/mol)

| isomer | enthalpy above the lowest of these (kJ/mol) |
| --- | --- |
| C(=N\[C@H]1CCCOC1)/c1ccon1 | 270 |
| Cc1cnncc1C(=O)CCCO | 178 |
| NCc1ccc(C(N)=O)cc1CO | 0 |
| CO/N=C/c1ccc(OC)c(N)c1 | 259 |

C16H24N4O3S (±1.4 kJ/mol)

| isomer | enthalpy above the lowest of these (kJ/mol) |
| --- | --- |
| COc1cnccc1C(=O)OCCC[C@H]1C[C@H]2SCN[C@H]2NCN1 | 16 |
| COc1cnccc1C(=O)OCCC[C@H]1C[C@H]2SCN[C@@H]2NCN1 | 0 |
| COc1cnccc1C(=O)OCCC[C@H]1C[C@@H]2SCN[C@@H]2NCN1 | 16 |
| COc1cnccc1C(=O)OCCC[C@H]1C[C@@H]2SCN[C@H]2NCN1 | 12 |

C12H13NO (±1 kJ/mol)

| isomer | enthalpy above the lowest of these (kJ/mol) |
| --- | --- |
| Nc1ccc(/C=C/C=C/C=C\O)cc1 | 0 |
| Nc1ccc(/C=C/C=C\C=C\O)cc1 | 5 |
| Nc1ccc(/C=C/C=C/C=C/O)cc1 | 0 |
| Nc1ccc(/C=C/C=C\C=C/O)cc1 | 5 |

C12H17N4O2PS (±1.3 kJ/mol)

| isomer | enthalpy above the lowest of these (kJ/mol) |
| --- | --- |
| CP(C)c1cncc(NC(=O)N[C@]2(S)CN[C@H]2C=O)c1 | 8 |
| CP(C)c1cncc(NC(=O)N[C@]2(S)CN[C@@H]2C=O)c1 | 0 |

C7H11NO5 (±2 kJ/mol)

| isomer | enthalpy above the lowest of these (kJ/mol) |
| --- | --- |
| COC(=O)[C@H](O)C(=O)CNC(C)=O | 48 |
| COC(=O)CNC(=O)COC(C)=O | 0 |

C5H8BNO2 (±0.8 kJ/mol)

| isomer | enthalpy above the lowest of these (kJ/mol) |
| --- | --- |
| C/C(=C\CC#N)B(O)O | 2 |
| C/C(=C/CC#N)B(O)O | 0 |

C3H4BrClO2 (±1.4 kJ/mol)

| isomer | enthalpy above the lowest of these (kJ/mol) |
| --- | --- |
| O=C(CCl)OCBr | 56 |
| O=C(O)C[C@H](Cl)Br | 0 |